Computed geometry (isolated molecules, Å, at the energy minimum)

48
C16H27N3OS
C 0.315 2.117 4.018
N -2.428 -5.002 -1.688
C 2.068 2.138 0.542
H -2.059 1.780 1.041
C -0.525 3.045 1.833
H 2.310 2.733 2.561
H -1.960 -2.832 -3.544
H -0.218 0.303 0.434
C -2.451 -2.530 -1.474
H 1.659 3.103 0.239
C -0.166 -2.160 -2.574
N -1.982 -6.084 -1.140
H 2.253 1.000 2.371
C -1.683 -2.145 -2.743
H 0.940 1.367 4.504
H 1.842 1.442 -1.446
H 2.037 -0.690 0.715
H -0.129 0.984 2.282
C 0.332 -1.308 -1.423
C 1.790 1.930 2.029
H 2.250 -2.239 -1.186
H 3.151 2.228 0.420
C 1.849 -1.238 -1.359
H 0.113 3.874 1.514
C 0.085 0.839 -0.474
C 1.595 1.071 -0.443
H -0.697 2.024 4.415
N -1.342 -4.083 0.108
H -2.271 -1.805 -0.683
H -3.519 -2.538 -1.690
H 0.189 -3.182 -2.415
H -1.531 1.888 -1.338
H -0.031 -1.727 -0.472
C 2.294 -0.273 -0.265
H 3.378 -0.143 -0.283
H 2.222 -0.894 -2.328
C -2.064 -3.881 -0.979
H -1.192 3.463 2.591
H -2.001 -1.147 -3.038
O -0.230 -0.010 -1.579
S -1.132 -5.683 0.223
C -1.415 2.586 0.675
H 0.295 -1.805 -3.498
H 0.696 3.102 4.295
H -2.081 3.412 0.417
C 0.329 1.951 2.501
H -0.140 2.909 -1.049
C -0.745 2.110 -0.615

Structure: C[C@H]1CCC[C@H]2O[C@@H](CCCc3nnsn3)CC[C@@H]2CC1

47
C14H25N3O4S
H 3.916 -3.609 -2.027
H -0.050 -1.291 1.908
C -3.606 2.041 1.175
H 1.713 3.778 1.653
S -1.108 -0.249 -0.276
C 0.975 1.368 0.104
H 1.028 1.814 -0.886
H -2.963 3.687 3.355
H 0.127 -1.668 -2.129
H 1.199 -0.683 -4.115
C 3.163 -2.817 -0.153
H 2.546 -0.101 -3.133
C 0.830 -0.702 1.633
H 1.025 -2.833 0.227
H -4.813 1.725 2.772
H 3.159 -3.851 0.193
H 2.111 -2.805 -3.468
O 1.508 3.381 0.803
C 1.187 -1.424 -2.085
H 3.985 -2.306 0.349
O -1.472 -1.637 -0.197
C 1.560 -0.960 -0.670
H -1.502 2.698 1.656
H -4.244 2.707 0.582
H -4.220 4.095 2.395
H -4.111 -0.153 1.318
C 1.481 -0.344 -3.118
N -3.911 3.440 3.110
C 1.870 -2.133 0.248
C -2.089 2.154 0.920
H 2.489 -0.381 -0.742
H -1.736 0.218 1.947
H 1.023 0.056 2.384
H 3.905 -1.865 -1.956
H -3.774 0.453 -0.326
H -1.869 2.518 -0.081
N 1.202 2.061 1.147
O 1.959 -1.548 1.537
C 0.623 -0.085 0.218
N -3.895 2.112 2.595
C 3.334 -2.755 -1.682
C -2.018 0.614 0.975
H 0.919 0.565 -2.909
C -3.545 0.566 0.731
O -1.284 0.458 -1.517
C 1.979 -2.719 -2.388
H 1.395 -3.588 -2.075

Structure: C[C@H]1CCC[C@H]2OC[C@](/C=N/O)(S(=O)(=O)[C@@H]3C[C@@H](NN)C3)[C@H]12

47
C14H25N3O4S
H -4.473 -1.679 -0.670
C -2.505 -2.331 1.022
H -3.076 -3.224 1.281
H 2.394 0.461 1.105
H 1.318 2.649 1.668
N 0.789 -1.165 2.291
H -0.490 -1.675 -1.765
O 1.922 -0.932 -1.325
H -1.123 -3.340 -0.251
C -3.298 -0.671 -2.175
N 3.924 2.865 1.690
C 0.407 -1.417 1.100
H -1.542 0.364 1.613
H -2.423 -3.241 -2.311
H -3.181 -1.479 1.028
H -2.984 -0.882 -3.201
C -2.059 -0.212 -1.432
O 0.626 1.119 -1.837
S 1.142 0.187 -0.871
H -1.771 -2.181 1.811
C -2.911 -2.996 -1.362
H 3.219 1.898 -1.473
C -0.254 -0.525 0.082
H 5.790 2.339 1.280
H 0.870 0.174 3.577
H 3.344 3.920 -0.065
H 5.449 3.870 0.826
C -1.115 -1.315 -0.945
C -1.856 -2.536 -0.350
N 5.308 3.181 1.561
H -4.718 -2.277 -2.295
H -3.378 -3.913 -0.997
C 3.400 1.699 -0.419
H -1.503 0.468 -2.077
O -2.406 0.479 -0.229
H -0.808 1.554 0.528
C 2.147 1.099 0.264
H 1.064 2.962 -0.077
O 0.527 0.158 2.680
C -1.247 0.556 0.587
H 4.331 1.154 -0.293
H 3.542 3.523 2.356
C -3.958 -1.916 -1.601
H -3.994 0.167 -2.224
C 1.726 2.524 0.667
C 3.187 2.961 0.443
H 0.647 -2.425 0.788

Structure: C[C@H]1CCC[C@H]2OC[C@](/C=N\O)(S(=O)(=O)[C@@H]3C[C@@H](NN)C3)[C@@H]12

47
C14H25N3O4S
C -0.265 -0.223 -0.489
O 1.651 -0.171 -1.937
C 0.194 -0.973 2.209
C 1.309 -1.460 3.963
H -0.889 1.060 -4.830
C -0.352 0.930 -1.526
H 1.145 -2.537 4.118
H -0.935 -1.138 4.158
H 1.117 -1.869 -0.872
N -1.135 -2.417 -0.994
H -0.918 3.297 -2.753
H 3.244 -2.593 4.982
N 2.168 -0.881 4.967
C 0.527 0.342 -2.623
H -2.121 2.887 -0.599
N 3.385 -1.600 5.152
C -1.359 2.409 -3.220
H 0.074 0.322 3.962
H 1.850 -0.530 0.049
H 1.445 2.175 -3.191
H -2.944 1.366 -0.316
O -1.723 0.616 1.558
H 0.183 1.788 -1.102
O -2.326 -3.140 -1.113
H -0.019 -0.485 -3.104
H 2.232 -0.243 2.424
S -0.345 0.395 1.212
H 1.542 0.914 -4.423
H -3.503 2.442 -1.603
O 0.600 1.468 1.340
H -2.189 0.543 -2.562
C 1.163 -0.787 -0.754
C -1.378 -1.211 -0.664
H -0.191 2.657 -5.016
H -2.399 -0.876 -0.504
H 4.041 -1.266 4.458
C -0.405 1.876 -4.286
H -2.293 2.733 -3.684
C -0.028 -0.735 3.720
H -2.018 -4.011 -1.376
C -1.685 1.403 -2.105
H 2.204 -1.969 1.936
C 0.894 1.361 -3.668
C -2.620 2.053 -1.095
H 1.697 -0.871 5.862
H -0.320 -1.861 1.842
C 1.695 -1.188 2.495

Structure: C[C@H]1CCC[C@H]2OC[C@@](/C=N/O)(S(=O)(=O)[C@@H]3C[C@H](NN)C3)[C@H]12